Calculated bond lengths and angles (isolated molecules, atoms numbered as in the SMILES, hydrogens last)

c1cc(Cc2cccs2)cc(C2CC2)c1

| bond | length (Å) |
| --- | --- |
| C1:C2 | 1.387 |
| C2:C3 | 1.395 |
| C3-C4 | 1.513 |
| C4-C5 | 1.498 |
| C5:C6 | 1.367 |
| C6:C7 | 1.424 |
| C7:C8 | 1.364 |
| C8:S9 | 1.714 |
| C3:C10 | 1.390 |
| C10:C11 | 1.398 |
| C11-C12 | 1.483 |
| C12-C13 | 1.508 |
| C13-C14 | 1.497 |
| C11:C15 | 1.393 |
| C15:C1 | 1.392 |
| S9:C5 | 1.722 |
| C14-C12 | 1.509 |

| angle | value (degrees) |
| --- | --- |
| C2-C1-C15 | 120.4 |
| C1-C2-C3 | 119.9 |
| C2-C3-C4 | 120.7 |
| C2-C3-C10 | 119.2 |
| C4-C3-C10 | 120.1 |
| C3-C4-C5 | 114.1 |
| C4-C5-C6 | 128.0 |
| C4-C5-S9 | 121.3 |
| C6-C5-S9 | 110.6 |
| C5-C6-C7 | 113.2 |
| C6-C7-C8 | 112.2 |
| C7-C8-S9 | 111.6 |
| C8-S9-C5 | 92.3 |
| C3-C10-C11 | 121.6 |

O=C(O)N1C[C@H]1F

| bond | length (Å) |
| --- | --- |
| O1=C2 | 1.201 |
| C2-O3 | 1.344 |
| C2-N4 | 1.390 |
| N4-C5 | 1.463 |
| C5-C6 | 1.478 |
| C6-F7 | 1.350 |
| C6-N4 | 1.424 |

| angle | value (degrees) |
| --- | --- |
| O1-C2-O3 | 124.5 |
| O1-C2-N4 | 125.2 |
| O3-C2-N4 | 110.3 |
| C2-N4-C5 | 119.3 |
| C2-N4-C6 | 120.3 |
| C5-N4-C6 | 61.6 |
| N4-C5-C6 | 57.9 |
| C5-C6-F7 | 119.9 |
| C5-C6-N4 | 60.5 |
| F7-C6-N4 | 115.8 |

CC(=O)[C@@H]1CC[C@H](c2ccco2)CC1

| bond | length (Å) |
| --- | --- |
| C1-C2 | 1.511 |
| C2=O3 | 1.212 |
| C2-C4 | 1.518 |
| C4-C5 | 1.522 |
| C5-C6 | 1.527 |
| C6-C7 | 1.530 |
| C7-C8 | 1.494 |
| C8:C9 | 1.358 |
| C9:C10 | 1.434 |
| C10:C11 | 1.353 |
| C11:O12 | 1.361 |
| C7-C13 | 1.533 |
| C13-C14 | 1.524 |
| C14-C4 | 1.535 |
| O12:C8 | 1.367 |

| angle | value (degrees) |
| --- | --- |
| C1-C2-O3 | 121.0 |
| C1-C2-C4 | 117.1 |
| O3-C2-C4 | 121.9 |
| C2-C4-C5 | 111.8 |
| C2-C4-C14 | 110.8 |
| C5-C4-C14 | 110.7 |
| C4-C5-C6 | 111.5 |
| C5-C6-C7 | 112.9 |
| C6-C7-C8 | 111.7 |
| C6-C7-C13 | 110.0 |
| C8-C7-C13 | 111.5 |
| C7-C8-C9 | 134.4 |
| C7-C8-O12 | 115.9 |
| C9-C8-O12 | 109.6 |

Cc1nccc2cc(/N=N/c3ccccc3)ccc12

| bond | length (Å) |
| --- | --- |
| C1-C2 | 1.500 |
| C2:N3 | 1.314 |
| N3:C4 | 1.363 |
| C4:C5 | 1.365 |
| C5:C6 | 1.417 |
| C6:C7 | 1.410 |
| C7:C8 | 1.376 |
| C8-N9 | 1.425 |
| N9=N10 | 1.252 |
| N10-C11 | 1.422 |
| C11:C12 | 1.392 |
| C12:C13 | 1.390 |
| C13:C14 | 1.389 |
| C14:C15 | 1.396 |
| C15:C16 | 1.385 |
| C8:C17 | 1.411 |
| C17:C18 | 1.371 |
| C18:C19 | 1.415 |
| C19:C2 | 1.431 |
| C19:C6 | 1.416 |
| C16:C11 | 1.397 |

| angle | value (degrees) |
| --- | --- |
| C1-C2-N3 | 116.9 |
| C1-C2-C19 | 120.5 |
| N3-C2-C19 | 122.6 |
| C2-N3-C4 | 118.5 |
| N3-C4-C5 | 124.0 |
| C4-C5-C6 | 118.9 |
| C5-C6-C7 | 122.4 |
| C5-C6-C19 | 117.7 |
| C7-C6-C19 | 119.9 |
| C6-C7-C8 | 119.7 |
| C7-C8-N9 | 124.3 |
| C7-C8-C17 | 120.7 |
| N9-C8-C17 | 115.0 |
| C8-N9-N10 | 114.0 |